# Isomers, computed (isolated molecules, 298.15 K)

## C6H9F2NO3 (±2 kJ/mol)

| isomer | relative enthalpy (kJ/mol) |
| --- | --- |
| O=CN(CCC(=O)O)CC(F)F | 0.0 |
| N=C(CC(F)F)OCCC(=O)O | 32.9 |

## C14H15N5O (±1.3 kJ/mol)

| isomer | relative enthalpy (kJ/mol) |
| --- | --- |
| CC(=O)N[C@H]1C[C@@H](/N=N/c2ccccc2)c2[nH]cnc21 | 0.0 |
| CC(=O)N[C@H]1C[C@H](/N=N/c2ccccc2)c2[nH]cnc21 | 0.2 |

## C8H12O (±0.8 kJ/mol)

| isomer | relative enthalpy (kJ/mol) |
| --- | --- |
| C/C=C/C=C/CC(C)=O | 0.0 |
| C/C=C/C=C\CC(C)=O | 3.6 |
| C/C=C\C=C\CC(C)=O | 5.2 |
| C/C=C\C=C/CC(C)=O | 9.2 |

## C10H12F2O (±1 kJ/mol)

| isomer | relative enthalpy (kJ/mol) |
| --- | --- |
| C=C/C=C(/C(=O)C(F)F)C1CCC1 | 0.0 |
| C=C/C=C(\C(=O)C(F)F)C1CCC1 | 6.8 |

## C10H11BrN5P (±1.1 kJ/mol)

| isomer | relative enthalpy (kJ/mol) |
| --- | --- |
| CP(C)c1nc(/N=C/c2ncccc2Br)n[nH]1 | 0.0 |
| CP(C)c1nc(/N=C\c2ncccc2Br)n[nH]1 | 11.1 |

## C4H7N (±1 kJ/mol)

| isomer | relative enthalpy (kJ/mol) |
| --- | --- |
| CC=C=CN | 0.0 |
| CCC#CN | 9.9 |
| C#CN(C)C (dimethylaminoacetylene) | 68.1 |
| NCC1=CC1 | 93.0 |

## C6H11F3O (±1.9 kJ/mol)

| isomer | relative enthalpy (kJ/mol) |
| --- | --- |
| CCCCCOC(F)(F)F | 0.0 |
| COCCCCC(F)(F)F | 39.4 |
| CC(C)COCC(F)(F)F | 39.8 |

## C9H12N2 (±0.9 kJ/mol)

| isomer | relative enthalpy (kJ/mol) |
| --- | --- |
| CCC/N=C/c1ccncc1 | 0.0 |
| CCC/N=C\c1ccncc1 | 23.5 |